Computed electron affinities of radicals (gas phase, 298.15 K, ±3 kJ/mol):

| radical | anion | electron affinity (kJ/mol) |
| --- | --- | --- |
| CCC1(CSC2CSCCC(CN)C2)C[N]1 | CCC1(CSC2CSCCC(CN)C2)C[N-]1 | 149.3 |
| CCC1(CSC2CSCCC(C[NH])C2)CN1 | CCC1(CSC2CSCCC(C[NH-])C2)CN1 | 151.2 |
| CCC1(Cl)CCC2CCC[N]C2(C(F)F)C1 | CCC1(Cl)CCC2CCC[N-]C2(C(F)F)C1 | 161.6 |